Computed isomers (isolated molecules, 298.15 K)

**C10H20O2 (±2 kJ/mol)**

isomer	ΔH relative to the lowest isomer listed (kJ/mol)
COC(=O)CCCCCC(C)C	52.4
COC(=O)C[C@H](C)CC(C)(C)C	43.1
CC(=O)OC[C@H](C)CC(C)(C)C	29.2
CC(C)(C)CCCCCC(=O)O	0.0

**C6H11NO (±0.8 kJ/mol)**

isomer	ΔH relative to the lowest isomer listed (kJ/mol)
CC/C=C\C(=O)CN	8.4
CC/C=C/C(=O)CN	0.0